## Vibrations of C=C(CO/C=C/OC(F)(F)F)C(N)=O, C7H8F3NO3 (calculated, gas phase, harmonic)

Vibrational wavenumbers, cm⁻¹: 20, 31, 51, 68, 78, 115, 145, 179, 263, 295, 322, 360, 378, 399, 436, 465, 480, 533, 548, 591, 628, 642, 685, 702, 719, 780, 805, 821, 904, 947, 975, 990, 998, 1039, 1129, 1168, 1211, 1230, 1250, 1258, 1288, 1311, 1334, 1351, 1385, 1410, 1449, 1514, 1632, 1690, 1722, 1768, 3017, 3075, 3157, 3223, 3243, 3258, 3576, 3708
Zero-point energy: 98.3 kcal/mol
Entropy at 298.15 K (vibrations below 60 cm^-1 counted as 60): 498.2 J/(mol K)
Rotational constants (GHz): 1.846, 0.230, 0.221